Isomers of C15H21N3O4, calculated (gas phase, 298.15 K, ±0.9 kcal/mol)

| isomer | relative enthalpy (kcal/mol) |
| --- | --- |
| CC(=O)N[C@@]12CCCC[C@H]1C[C@@](O)(Oc1ccncn1)CO2 | 0.0 |
| CC(C)(C)[C@@H](Oc1ccc[nH]1)[C@@H](O)Cc1ncc(C(=O)O)[nH]1 | 7.1 |
| CC(=O)c1c([C@@H](O)[C@@H]2CO[C@H]3NCC[C@H]3C2)ncn1C(C)=O | 23.2 |
| COC(=O)[C@@]12C[C@@H]([C@@H](O)c3cnccn3)CC[C@@H]1COCN2 | 25.2 |
| CC(C)[C@@H]1C[C@H]2CCN(C(=O)Oc3ccon3)[C@H]2N(C=O)C1 | 34.1 |
| COCN1[C@@H](/C=C\N)C[C@H](Oc2ccncc2)O[C@H]1C(C)=O | 57.4 |
| CCO[C@@H](CO)[C@@]1(C#Cc2c[nH]cn2)NCC[C@@H]1C(=O)OC | 67.4 |
| CC(=O)Nc1c(N(C)C(C)=O)ccc([N+](=O)[O-])c1C(C)(C)C | 67.6 |